**Computed effects of one substituent (gas phase, 298.15 K, from a machine-learned potential, ±2 kJ/mol)**

**Bond dissociation enthalpy**

substituent	molecule	product	bond dissociation enthalpy (kJ/mol)
dimethylphosphino	CP(C)CC(=O)C(O)CCl	CP(C)CC(=O)[CH]CCl + [OH]	372
chloromethyl	O=C(CCCl)C(O)CCl	O=C([CH]CCl)CCCl + [OH]	374
H	CC(=O)C(O)CCl	CC(=O)[CH]CCl + [OH]	376
methylsulfonyl	CS(=O)(=O)CC(=O)C(O)CCl	CS(=O)(=O)CC(=O)[CH]CCl + [OH]	376
methoxymethyl	COCCC(=O)C(O)CCl	COCCC(=O)[CH]CCl + [OH]	377

**Proton affinity**

substituent	molecule	product	proton affinity (kJ/mol)
chloro	Cc1cncc(Cl)c1	Cc1c[nH+]cc(Cl)c1	920
hydroxy	Cc1cncc(O)c1	Cc1c[nH+]cc(O)c1	943
methoxy	COc1cncc(C)c1	COc1c[nH+]cc(C)c1	957
ethyl	CCc1cncc(C)c1	CCc1c[nH+]cc(C)c1	959
aminomethyl	Cc1cncc(CN)c1	Cc1c[nH+]cc(CN)c1	968

substituent	molecule	product	proton affinity (kJ/mol)
nitro	COc1cccc(OC[N+](=O)[O-])c1	COc1cccc([OH+]C[N+](=O)[O-])c1	756
H	COc1cccc(OC)c1	COc1cccc([OH+]C)c1	794
mercapto	COc1cccc(OCS)c1	COc1cccc([OH+]CS)c1	802
isopropyl	COc1cccc(OCC(C)C)c1	COc1cccc([OH+]CC(C)C)c1	820
phenyl	COc1cccc(OCc2ccccc2)c1	COc1cccc([OH+]Cc2ccccc2)c1	829